Calculated deprotonation enthalpies (gas phase, 298.15 K, from a machine-learned potential, ±2 kJ/mol):

C=CCC(=O)N=[N+]=[N-]:

ion formed: atom, deprotonation enthalpy (kJ/mol)
- C=C[CH-]C(=O)N=[N+]=[N-]: C, 1433

CC(C)(C)CCOC1CCCC1C=O:

- CC(C)(C)CCOC1CCC[C-]1C=O: C, 1481

CC(C)CNS(=O)(=O)c1cccc(N(C)C)c1:

- CC(C)C[N-]S(=O)(=O)c1cccc(N(C)C)c1: N, 1441

OCC1CCC(CO)CC1:

- [O-]CC1CCC(CO)CC1: O, 1559

CSCNC(=O)C(N)C=O:

- CSCNC(=O)[C-](N)C=O: C, 1406
- CSC[N-]C(=O)C(N)C=O: N, 1438
- CSCNC(=O)C([NH-])C=O: N, 1535

C=CC(OC(=O)CF)C(=O)O:

- C=CC(OC(=O)CF)C(=O)[O-]: O, 1377
- C=CC(OC(=O)[CH-]F)C(=O)O: C, 1440
- C=C[C-](OC(=O)CF)C(=O)O: C, 1442

NC(=O)C=CCl:

- [NH-]C(=O)C=CCl: N, 1471

O=P(O)(O)OC=Cc1ccc(Cl)cc1:

- O=P([O-])(O)OC=Cc1ccc(Cl)cc1: O, 1323

OC1COC(Cl)C1:

- [O-]C1COC(Cl)C1: O, 1524